Calculated geometry (isolated molecules, Å, at the energy minimum)

39
C14H22O3
C -0.948 -0.314 -0.555
H -0.899 0.560 1.404
C 0.869 -1.256 2.187
C -2.281 2.762 -0.313
H -1.313 1.210 -3.258
C 1.929 -2.047 2.599
H -3.041 2.581 0.444
C -0.203 0.382 0.585
H 5.199 -3.183 0.635
O -3.196 0.150 0.181
C 5.338 -2.845 1.663
C 3.129 -2.032 1.888
H -0.490 -2.056 0.202
H -2.442 3.756 -0.733
C -2.379 1.725 -1.433
H 4.173 -1.183 0.202
H -0.056 -1.271 2.750
O -1.268 -1.661 -0.201
O 4.112 -2.838 2.369
H 5.981 -3.542 2.189
H -3.834 1.229 -2.970
H 2.285 0.199 -0.508
H -4.547 1.672 -1.415
C 0.970 -0.433 1.060
H 1.851 -2.679 3.472
H -3.862 2.921 -2.463
H 0.152 1.349 0.230
H -2.670 -0.360 -1.742
H -3.113 -0.762 0.476
C -2.312 0.277 -0.921
H -0.314 -0.320 -1.448
C -3.741 1.895 -2.112
H -1.424 2.940 -2.936
H -0.288 1.951 -2.023
C 3.254 -1.219 0.765
H -1.309 2.765 0.174
C -1.283 1.964 -2.469
C 2.175 -0.432 0.365
H 5.798 -1.855 1.660

Structure: COc1ccc(C[C@@H](O)[C@@H](O)C(C)(C)C)cc1